Bond lengths and angles, computed (isolated molecules, atoms numbered as in the SMILES, hydrogens last):

CNC(C)(C)[C@@]1(Oc2cccc(O)c2)O[C@@H]2SCN[C@H]2[C@@H]1F:

| bond | length (Å) |
| --- | --- |
| C1-N2 | 1.460 |
| N2-C3 | 1.472 |
| C3-C4 | 1.527 |
| C3-C5 | 1.525 |
| C3-C6 | 1.545 |
| C6-O7 | 1.401 |
| O7-C8 | 1.385 |
| C8:C9 | 1.388 |
| C9:C10 | 1.391 |
| C10:C11 | 1.388 |
| C11:C12 | 1.391 |
| C12-O13 | 1.364 |
| C12:C14 | 1.390 |
| C6-O15 | 1.439 |
| O15-C16 | 1.412 |
| C16-S17 | 1.806 |
| S17-C18 | 1.898 |
| C18-N19 | 1.454 |
| N19-C20 | 1.443 |
| C20-C21 | 1.500 |
| C21-F22 | 1.375 |
| C21-C6 | 1.575 |
| C14:C8 | 1.392 |
| C20-C16 | 1.516 |
| C1-H23 | 1.086 |
| C1-H24 | 1.089 |
| C1-H25 | 1.094 |
| N2-H26 | 1.010 |
| C4-H27 | 1.087 |
| C4-H28 | 1.090 |
| C4-H29 | 1.088 |
| C5-H30 | 1.091 |
| C5-H31 | 1.090 |
| C5-H32 | 1.087 |
| C9-H33 | 1.078 |
| C10-H34 | 1.081 |
| C11-H35 | 1.080 |
| O13-H36 | 0.960 |
| C14-H37 | 1.080 |
| C16-H38 | 1.094 |
| C18-H39 | 1.085 |
| C18-H40 | 1.086 |
| N19-H41 | 1.014 |
| C20-H42 | 1.093 |
| C21-H43 | 1.089 |

| angle | value (degrees) |
| --- | --- |
| C1-N2-C3 | 118.2 |
| N2-C3-C4 | 113.8 |
| N2-C3-C5 | 107.5 |
| N2-C3-C6 | 107.1 |
| C4-C3-C5 | 109.5 |
| C4-C3-C6 | 109.7 |
| C5-C3-C6 | 109.1 |
| C3-C6-O7 | 106.0 |
| C3-C6-O15 | 109.6 |
| C3-C6-C21 | 112.9 |
| O7-C6-O15 | 109.9 |
| O7-C6-C21 | 112.9 |
| O15-C6-C21 | 105.6 |
| C6-O7-C8 | 120.0 |

CNC(C)(C)[C@@]1(Oc2cccc(O)c2)O[C@H]2SCN[C@@H]2[C@@H]1F:

| bond | length (Å) |
| --- | --- |
| C1-N2 | 1.457 |
| N2-C3 | 1.468 |
| C3-C4 | 1.531 |
| C3-C5 | 1.525 |
| C3-C6 | 1.542 |
| C6-O7 | 1.413 |
| O7-C8 | 1.380 |
| C8:C9 | 1.392 |
| C9:C10 | 1.388 |
| C10:C11 | 1.391 |
| C11:C12 | 1.390 |
| C12-O13 | 1.365 |
| C12:C14 | 1.390 |
| C6-O15 | 1.430 |
| O15-C16 | 1.420 |
| C16-S17 | 1.797 |
| S17-C18 | 1.900 |
| C18-N19 | 1.454 |
| N19-C20 | 1.440 |
| C20-C21 | 1.503 |
| C21-F22 | 1.385 |
| C21-C6 | 1.580 |
| C14:C8 | 1.389 |
| C20-C16 | 1.514 |
| C1-H23 | 1.088 |
| C1-H24 | 1.096 |
| C1-H25 | 1.088 |
| N2-H26 | 1.013 |
| C4-H27 | 1.089 |
| C4-H28 | 1.089 |
| C4-H29 | 1.089 |
| C5-H30 | 1.089 |
| C5-H31 | 1.089 |
| C5-H32 | 1.087 |
| C9-H33 | 1.078 |
| C10-H34 | 1.081 |
| C11-H35 | 1.083 |
| O13-H36 | 0.959 |
| C14-H37 | 1.078 |
| C16-H38 | 1.093 |
| C18-H39 | 1.086 |
| C18-H40 | 1.085 |
| N19-H41 | 1.014 |
| C20-H42 | 1.091 |
| C21-H43 | 1.084 |

| angle | value (degrees) |
| --- | --- |
| C1-N2-C3 | 115.9 |
| N2-C3-C4 | 112.9 |
| N2-C3-C5 | 110.4 |
| N2-C3-C6 | 105.1 |
| C4-C3-C5 | 109.5 |
| C4-C3-C6 | 108.9 |
| C5-C3-C6 | 110.0 |
| C3-C6-O7 | 106.5 |
| C3-C6-O15 | 107.6 |
| C3-C6-C21 | 113.6 |
| O7-C6-O15 | 112.2 |
| O7-C6-C21 | 110.7 |
| O15-C6-C21 | 106.2 |
| C6-O7-C8 | 120.5 |

O[C@@H]1CC[C@]2(OCC#CF)CCCC[C@@H]2C1:

| bond | length (Å) |
| --- | --- |
| O1-C2 | 1.422 |
| C2-C3 | 1.513 |
| C3-C4 | 1.525 |
| C4-C5 | 1.530 |
| C5-O6 | 1.439 |
| O6-C7 | 1.412 |
| C7-C8 | 1.462 |
| C8#C9 | 1.197 |
| C9-F10 | 1.280 |
| C5-C11 | 1.531 |
| C11-C12 | 1.525 |
| C12-C13 | 1.525 |
| C13-C14 | 1.526 |
| C14-C15 | 1.531 |
| C15-C16 | 1.529 |
| C16-C2 | 1.519 |
| C15-C5 | 1.537 |
| O1-H17 | 0.959 |
| C2-H18 | 1.098 |
| C3-H19 | 1.090 |
| C3-H20 | 1.092 |
| C4-H21 | 1.092 |
| C4-H22 | 1.094 |
| C7-H23 | 1.093 |
| C7-H24 | 1.093 |
| C11-H25 | 1.092 |
| C11-H26 | 1.092 |
| C12-H27 | 1.091 |
| C12-H28 | 1.092 |
| C13-H29 | 1.093 |
| C13-H30 | 1.091 |
| C14-H31 | 1.092 |
| C14-H32 | 1.090 |
| C15-H33 | 1.095 |
| C16-H34 | 1.094 |
| C16-H35 | 1.092 |

| angle | value (degrees) |
| --- | --- |
| O1-C2-C3 | 107.1 |
| O1-C2-C16 | 112.0 |
| C3-C2-C16 | 110.3 |
| C2-C3-C4 | 110.8 |
| C3-C4-C5 | 113.3 |
| C4-C5-O6 | 110.1 |
| C4-C5-C11 | 112.0 |
| C4-C5-C15 | 110.4 |
| O6-C5-C11 | 110.5 |
| O6-C5-C15 | 102.7 |
| C11-C5-C15 | 110.7 |
| C5-O6-C7 | 116.4 |
| O6-C7-C8 | 108.2 |
| C7-C8-C9 | 179.3 |